Calculated tautomeric equilibria (gas phase, 298.15 K, from a machine-learned potential, ±3 kJ/mol)

| tautomer A | tautomer B | ΔH (A to B) (kJ/mol) | ΔG (A to B) (kJ/mol) |
| --- | --- | --- | --- |
| CC(C)C1=CC2=CC=CC([N+](=O)[O-])C2=N1 | CC(C)c1cc2cccc([N+](=O)[O-])c2[nH]1 | -175 | -171 |
| CC(C)c1cccc2c1=NC(=CO)C=2 | CC(C)c1cccc2cc(C=O)[nH]c12 | -95 | -97 |
| CC(C)c1cccc2c1=NC(C=O)C=2 | CC(C)c1cccc2cc(C=O)[nH]c12 | -140 | -139 |
| CCC1=CC2=CC=CC(C(=O)O)C2=N1 | CCc1cc2cccc(C(=O)O)c2[nH]1 | -161 | -161 |
| C=C(O)c1cccc2cc(CC)[nH]c12 | CCc1cc2cccc(C(C)=O)c2[nH]1 | -68 | -69 |
| C=C(O)C1C=CC=C2C=C(CC)N=C21 | CCc1cc2cccc(C(C)=O)c2[nH]1 | -210 | -210 |
| CCC1=CC2=CC=CC(C(C)=O)C2=N1 | CCc1cc2cccc(C(C)=O)c2[nH]1 | -172 | -168 |